## Calculated isomers (gas phase, 298.15 K)

### C3H6OS2 (±0.7 kJ/mol)

| isomer | enthalpy above the lowest of these (kJ/mol) |
| --- | --- |
| CS[C@@H]1O[C@H]1S | 0.0 |
| CS[C@@H]1O[C@@H]1S | 1.1 |

### C7H8N2O (±0.8 kJ/mol)

| isomer | enthalpy above the lowest of these (kJ/mol) |
| --- | --- |
| N#C[C@@H]1NC(=O)[C@H]1C1CC1 | 0.0 |
| N#C[C@@H]1NC(=O)[C@@H]1C1CC1 | 0.3 |

### C7H8FNS (±1.9 kJ/mol)

| isomer | enthalpy above the lowest of these (kJ/mol) |
| --- | --- |
| F[C@@H]1CCc2scnc2C1 | 0.0 |
| Fc1cccc(NCS)c1 | 40.8 |
| F[C@@H](S)Cc1ccncc1 | 41.5 |
| CSc1cccnc1CF | 58.8 |
| FCC/N=C/c1cccs1 | 95.8 |
| C=C[C@@H](CF)S/C=C\C#N | 182.5 |
| C=C[C@@H](F)S/C=C/CC#N | 184.3 |
| FC[C@@H]1CN1c1cccs1 | 188.2 |

### C6H7F3O2S (±0.9 kJ/mol)

| isomer | enthalpy above the lowest of these (kJ/mol) |
| --- | --- |
| CS/C=C/C(=O)OCC(F)(F)F | 0.0 |
| CS/C=C\C(=O)OCC(F)(F)F | 0.2 |

### C10H14N4O3S (±1.2 kJ/mol)

| isomer | enthalpy above the lowest of these (kJ/mol) |
| --- | --- |
| C[C@@H](n1ccnn1)[C@@]1([N+](=O)[O-])CO[C@@H]2CSC[C@@H]21 | 0.0 |
| C[C@@H](n1ccnn1)[C@@]1([N+](=O)[O-])CO[C@H]2CSC[C@H]21 | 0.8 |
| C[C@@H](n1ccnn1)[C@]1([N+](=O)[O-])CO[C@@H]2CSC[C@@H]21 | 2.4 |
| C[C@@H](n1ccnn1)[C@@]1([N+](=O)[O-])CO[C@@H]2CSC[C@H]21 | 33.0 |

### C10H15FN6O2 (±3 kJ/mol)

| isomer | enthalpy above the lowest of these (kJ/mol) |
| --- | --- |
| C[C@@H]1CCN[C@@H](NC(=O)n2cnc(F)n2)[C@H]1/C=N/O | 0.0 |
| CCO[C@@H](Nc1cnncn1)O/N=C\[C@@H]1CN[C@@H]1F | 249.1 |